Computed bond dissociation enthalpies (gas phase, 298.15 K, from a machine-learned potential, ±0.5 kcal/mol)

OCc1cc(F)ccn1:

bond: radicals formed; bond dissociation enthalpy (kcal/mol)
C-O: [OH] + [CH2]c1cc(F)ccn1; 84.7
C-C: [CH2]O + Fc1c[c]ncc1; 98.1
C-F: OCc1c[c]ccn1 + [F]; 126.4
O-H: [O]Cc1cc(F)ccn1 + [H]; 106.3
C-H: O[CH]c1cc(F)ccn1 + [H]; 79.6
C-H: OCc1[c]c(F)ccn1 + [H]; 115.9
C-H: OCc1cc(F)[c]cn1 + [H]; 116.6
C-H: OCc1cc(F)c[c]n1 + [H]; 108.9

OCc1cc(O)ccn1:

C-O: [OH] + [CH2]c1cc(O)ccn1; 85.3
C-C: [CH2]O + Oc1c[c]ncc1; 98.0
C-O: OCc1c[c]ccn1 + [OH]; 112.9
O-H: [O]Cc1cc(O)ccn1 + [H]; 106.1
C-H: O[CH]c1cc(O)ccn1 + [H]; 80.1
C-H: OCc1[c]c(O)ccn1 + [H]; 114.0
O-H: [O]c1ccnc(CO)c1 + [H]; 95.5
C-H: OCc1cc(O)[c]cn1 + [H]; 114.8
C-H: OCc1cc(O)c[c]n1 + [H]; 108.5

OCc1cc(S)ccn1:

C-O: [OH] + [CH2]c1cc(S)ccn1; 84.9
C-C: [CH2]O + Sc1c[c]ncc1; 97.8
C-S: OCc1c[c]ccn1 + [SH]; 88.0
O-H: [O]Cc1cc(S)ccn1 + [H]; 106.2
C-H: O[CH]c1cc(S)ccn1 + [H]; 79.7
C-H: OCc1[c]c(S)ccn1 + [H]; 113.4
S-H: OCc1cc([S])ccn1 + [H]; 84.5
C-H: OCc1cc(S)[c]cn1 + [H]; 114.3
C-H: OCc1cc(S)c[c]n1 + [H]; 108.4

OCc1ccnc(C2CC2)c1:

C-O: [OH] + [CH2]c1ccnc(C2CC2)c1; 82.0
C-C: [CH2]O + [c]1ccnc(C2CC2)c1; 98.6
C-C: OCc1c[c]ncc1 + [CH]1CC1; 110.9
O-H: [O]Cc1ccnc(C2CC2)c1 + [H]; 105.0
C-H: O[CH]c1ccnc(C2CC2)c1 + [H]; 82.9
C-H: OCc1[c]cnc(C2CC2)c1 + [H]; 113.9
C-H: OCc1c[c]nc(C2CC2)c1 + [H]; 107.0
C-H: OCc1ccnc([C]2CC2)c1 + [H]; 101.7
C-H: OCc1ccnc(C2[CH]C2)c1 + [H]; 108.9
C-H: OCc1[c]c(C2CC2)ncc1 + [H]; 112.9

OCc1ccnc(Cc2ccccc2)c1:

C-O: [OH] + [CH2]c1ccnc(Cc2ccccc2)c1; 81.9
C-C: [CH2]O + [c]1ccnc(Cc2ccccc2)c1; 98.9
C-C: OCc1c[c]ncc1 + [CH2]c1ccccc1; 87.6
C-C: [CH2]c1cc(CO)ccn1 + [c]1ccccc1; 92.2
O-H: [O]Cc1ccnc(Cc2ccccc2)c1 + [H]; 105.2
C-H: O[CH]c1ccnc(Cc2ccccc2)c1 + [H]; 83.1
C-H: OCc1[c]cnc(Cc2ccccc2)c1 + [H]; 113.5
C-H: OCc1c[c]nc(Cc2ccccc2)c1 + [H]; 107.3
C-H: OCc1ccnc([CH]c2ccccc2)c1 + [H]; 82.0
C-H: OCc1ccnc(Cc2[c]cccc2)c1 + [H]; 112.5
C-H: OCc1ccnc(Cc2c[c]ccc2)c1 + [H]; 112.4
C-H: OCc1ccnc(Cc2cc[c]cc2)c1 + [H]; 112.8
C-H: OCc1[c]c(Cc2ccccc2)ncc1 + [H]; 112.9

OCc1ccnc(Cl)c1:

C-O: [OH] + [CH2]c1ccnc(Cl)c1; 82.0
C-C: [CH2]O + Clc1c[c]ccn1; 99.3
C-Cl: OCc1c[c]ncc1 + [Cl]; 93.0
O-H: [O]Cc1ccnc(Cl)c1 + [H]; 105.4
C-H: O[CH]c1ccnc(Cl)c1 + [H]; 82.6
C-H: OCc1[c]cnc(Cl)c1 + [H]; 114.1
C-H: OCc1c[c]nc(Cl)c1 + [H]; 108.4
C-H: OCc1[c]c(Cl)ncc1 + [H]; 114.4

OCc1ccnc(F)c1:

C-O: [OH] + [CH2]c1ccnc(F)c1; 82.1
C-C: [CH2]O + Fc1c[c]ccn1; 99.5
C-F: OCc1c[c]ncc1 + [F]; 126.4
O-H: [O]Cc1ccnc(F)c1 + [H]; 105.4
C-H: O[CH]c1ccnc(F)c1 + [H]; 82.5
C-H: OCc1[c]cnc(F)c1 + [H]; 115.7
C-H: OCc1c[c]nc(F)c1 + [H]; 108.7
C-H: OCc1[c]c(F)ncc1 + [H]; 115.0

OCc1ccnc(S)c1:

C-O: [OH] + [CH2]c1ccnc(S)c1; 82.2
C-C: [CH2]O + Sc1c[c]ccn1; 99.0
C-S: OCc1c[c]ncc1 + [SH]; 85.2
O-H: [O]Cc1ccnc(S)c1 + [H]; 105.1
C-H: O[CH]c1ccnc(S)c1 + [H]; 82.9
C-H: OCc1[c]cnc(S)c1 + [H]; 114.1
C-H: OCc1c[c]nc(S)c1 + [H]; 108.0
S-H: OCc1ccnc([S])c1 + [H]; 86.4
C-H: OCc1[c]c(S)ncc1 + [H]; 113.5